**Reaction thermochemistry, calculated (isolated molecules, 298.15 K, machine-learned potential, ±0.03 eV)**

reaction	type	reaction enthalpy (eV)
COc1c([N+](=O)[O-])ccc2cc(N)[nH]c12 + O = COc1cccc2cc(N)[nH]c12 + O[N+](=O)[O-]	reverse of the nitration of the aromatic ring with nitric acid	1.123
COc1cc(Cl)cc2cc(N)[nH]c12 + Cl = COc1cccc2cc(N)[nH]c12 + ClCl	reverse of the chlorination of the aromatic ring	1.295